Tautomers, calculated (gas phase, 298.15 K, ±1.4 to 3 kJ/mol)

| tautomer A | tautomer B | ΔH (A to B) (kJ/mol) | ΔG (A to B) (kJ/mol) |
| --- | --- | --- | --- |
| CC(C)(C)c1cccc(C=CCC(=O)O)c1 | CC(C)(C)c1cccc(C=CC=C(O)O)c1 | 82 | 81 |
| NCc1ccc(O)s1 | NCC1=CCC(=O)S1 | -26 | -25 |
| CC(C)(C)C1CC(C(N)=O)CCC1=O | CC(C)(C)C1CC(=C(N)O)CC=C1O | 139 | 139 |
| CC(C)(C)C1CC(C(N)=O)CCC1=O | CC(C)(C)C1CC(C(=N)O)CCC1=O | 59 | 61 |
| CC(C)(C)C1CC(C(N)=O)CCC1=O | CC(C)(C)C1=C(O)CCC(C(=N)O)C1 | 94 | 96 |
| CC(C)(C)C1CC(C(N)=O)CCC1=O | CC(C)(C)C1CC(C(=N)O)CC=C1O | 93 | 94 |
| O=CCSSCCO | OC=CSSCCO | 26 | 22 |
| Oc1ccc(-c2ccccc2)nn1 | O=c1ccc(-c2ccccc2)n[nH]1 | -24 | -24 |
| CC(=O)NC=CCl | C=C(O)NC=CCl | 102 | 103 |
| CC(=O)NC=CCl | CC(O)=NC=CCl | 59 | 59 |
| NC(=O)c1cc(O)cc(Cl)n1 | N=C(O)C1=CC(=O)CC(Cl)=N1 | 131 | 129 |
| NC(=O)c1cc(O)cc(Cl)n1 | N=C(O)c1cc(O)cc(Cl)n1 | 50 | 52 |
| NC(=O)c1cc(O)cc(Cl)n1 | NC(=O)C1=CC(=O)CC(Cl)=N1 | 80 | 77 |
| NC(=O)c1cc(O)cc(Cl)n1 | N=C(O)c1cc(=O)cc(Cl)[nH]1 | 91 | 91 |
| CC(=O)Nc1ccnc(C=O)n1 | CC(=O)N=c1cc[nH]c(C=O)n1 | 75 | 75 |
| CC(=O)Nc1ccnc(C=O)n1 | CC(O)=Nc1ccnc(C=O)n1 | 25 | 29 |
| CC(=O)Nc1ccnc(C=O)n1 | CC(=O)N=c1ccnc(C=O)[nH]1 | 29 | 32 |
| CC(=O)Nc1ccnc(C=O)n1 | C=C(O)N=c1ccnc(C=O)[nH]1 | 121 | 126 |
| CC(=O)c1nnon1 | C=C(O)c1nnon1 | 30 | 33 |
| NC(=O)c1cccc(NC(=O)CC2CC2)c1 | NC(=O)c1cccc(N=C(O)CC2CC2)c1 | 52 | 52 |
| NC(=O)c1cccc(NC(=O)CC2CC2)c1 | NC(=O)c1cccc(NC(O)=CC2CC2)c1 | 98 | 99 |
| NC(=O)c1cccc(NC(=O)CC2CC2)c1 | N=C(O)c1cccc(NC(=O)CC2CC2)c1 | 50 | 51 |
| NC(=O)c1cccc(NC(=O)CC2CC2)c1 | N=C(O)c1cccc(N=C(O)CC2CC2)c1 | 101 | 101 |
| CP(C)(=O)CC=O | CP(C)(=O)C=CO | -5 | 0 |
| CN(C)CNC(=O)C(N)C(C)(C)C | CN(C)CNC(O)=C(N)C(C)(C)C | 113 | 113 |
| CN(C)CNC(=O)C(N)C(C)(C)C | CN(C)CN=C(O)C(N)C(C)(C)C | 49 | 49 |
| CN(C)CNC(=O)C(N)C(C)(C)C | CN(C)CNC(O)C(=N)C(C)(C)C | 98 | 101 |